Calculated reaction energies (gas phase, 298.15 K, ±2 kJ/mol)

reaction                                           type                                          heat of reaction (kJ/mol)  Gibbs energy of reaction (kJ/mol)
CS(=O)C=CP + [H][H] -> CS(=O)CCP                   hydrogenation of the C=C bond                 -126                       -90
CS(=O)C=CP + BrBr -> CS(=O)C(Br)C(P)Br             addition of bromine to the C=C bond           -104                       -55
C[Si](C)(C)C=CP + C=CC=C -> C[Si](C)(C)C1CC=CCC1P  Diels-Alder reaction with 1,3-butadiene       -149                       -82
C[Si](C)(C)C=CP + Br -> C[Si](C)(C)CC(P)Br         addition of hydrogen bromide to the C=C bond  -65                        -17